## Computed vibrations of C=CO[C@H](/C=C\Oc1ccccc1)C(N)=O, C12H13NO3 (gas phase, harmonic)

Vibrational wavenumbers, cm⁻¹: 17, 32, 40, 60, 81, 108, 129, 164, 206, 221, 281, 302, 347, 384, 412, 420, 456, 494, 519, 537, 557, 612, 622, 632, 689, 705, 715, 738, 769, 778, 841, 851, 860, 914, 928, 950, 971, 982, 991, 1001, 1016, 1027, 1044, 1068, 1098, 1105, 1163, 1172, 1187, 1228, 1249, 1282, 1314, 1324, 1336, 1353, 1357, 1377, 1433, 1451, 1492, 1530, 1614, 1641, 1648, 1680, 1726, 1779, 3096, 3175, 3178, 3186, 3193, 3203, 3208, 3210, 3213, 3215, 3270, 3598, 3733
Zero-point energy: 6.292 eV
Entropy at 298.15 K (vibrations below 60 cm^-1 counted as 60): 521.8 J/(mol K)
Rotational constants (GHz): 1.183, 0.228, 0.221